Bonds broken and formed, calculated (gas phase, 298.15 K, bond dissociation enthalpies in kJ/mol, ±2 kJ/mol):

CCc1cc(SC)on1 + OO → CCO + CSc1cc(O)no1
Broken: C-C in CCc1cc(SC)on1 453.2, O-O in OO 209.5
Formed: C-O in CCO 392.7, C-O in CSc1cc(O)no1 489.3
ΔH = 662.7 - 882.0 = -219.3 kJ/mol